Bond dissociation enthalpy by substituent, computed (gas phase, 298.15 K, machine-learned potential, ±2 kJ/mol):

substituent,molecule,product,bond dissociation enthalpy (kJ/mol)
fluoro,CC(C)(C)c1cccc(C(=O)NCF)c1,CC(C)(C)c1cccc(C([NH])=O)c1 + [CH2]F,416
cyano,CC(C)(C)c1cccc(C(=O)NCC#N)c1,CC(C)(C)c1cccc(C([NH])=O)c1 + [CH2]C#N,350
amino,CC(C)(C)c1cccc(C(=O)NCN)c1,CC(C)(C)c1cccc(C([NH])=O)c1 + [CH2]N,380
formyl,CC(C)(C)c1cccc(C(=O)NCC=O)c1,CC(C)(C)c1cccc(C([NH])=O)c1 + [CH2]C=O,369
cyclopropyl,CC(C)(C)c1cccc(C(=O)NCC2CC2)c1,CC(C)(C)c1cccc(C([NH])=O)c1 + [CH2]C1CC1,384
chloro,CC(C)(C)c1cccc(C(=O)NCCl)c1,CC(C)(C)c1cccc(C([NH])=O)c1 + [CH2]Cl,389
carbamoyl,CC(C)(C)c1cccc(C(=O)NCC(N)=O)c1,CC(C)(C)c1cccc(C([NH])=O)c1 + [CH2]C(N)=O,389
mercapto,CC(C)(C)c1cccc(C(=O)NCS)c1,CC(C)(C)c1cccc(C([NH])=O)c1 + [CH2]S,372

substituent,molecule,product,bond dissociation enthalpy (kJ/mol)
ethynyl,C#Cc1cccc(NCC(N)=O)c1,C#Cc1c[c]ccc1 + [NH]CC(N)=O,420
formyl,NC(=O)CNc1cccc(C=O)c1,[NH]CC(N)=O + O=Cc1c[c]ccc1,421
vinyl,C=Cc1cccc(NCC(N)=O)c1,C=Cc1c[c]ccc1 + [NH]CC(N)=O,421
acetyl,CC(=O)c1cccc(NCC(N)=O)c1,CC(=O)c1c[c]ccc1 + [NH]CC(N)=O,421
tert-butyl,CC(C)(C)c1cccc(NCC(N)=O)c1,CC(C)(C)c1c[c]ccc1 + [NH]CC(N)=O,420
hydroxy,NC(=O)CNc1cccc(O)c1,[NH]CC(N)=O + Oc1c[c]ccc1,421
aminomethyl,NCc1cccc(NCC(N)=O)c1,NCc1c[c]ccc1 + [NH]CC(N)=O,420
trifluoromethyl,NC(=O)CNc1cccc(C(F)(F)F)c1,[NH]CC(N)=O + FC(F)(F)c1c[c]ccc1,421

substituent,molecule,product,bond dissociation enthalpy (kJ/mol)
isopropyl,CC(C)CNC(=O)C(N)Cl,CC(C)CNC(=O)[CH]Cl + [NH2],352
fluoro,NC(Cl)C(=O)NCF,[NH2] + O=C([CH]Cl)NCF,346
ethynyl,C#CCNC(=O)C(N)Cl,C#CCNC(=O)[CH]Cl + [NH2],349
formyl,NC(Cl)C(=O)NCC=O,[NH2] + O=CCNC(=O)[CH]Cl,349
acetoxy,CC(=O)OCNC(=O)C(N)Cl,CC(=O)OCNC(=O)[CH]Cl + [NH2],347
4-(trifluoromethyl)phenyl,NC(Cl)C(=O)NCc1ccc(C(F)(F)F)cc1,[NH2] + O=C([CH]Cl)NCc1ccc(C(F)(F)F)cc1,350
H,CNC(=O)C(N)Cl,CNC(=O)[CH]Cl + [NH2],350
phenyl,NC(Cl)C(=O)NCc1ccccc1,[NH2] + O=C([CH]Cl)NCc1ccccc1,350